# Computed proton affinities (isolated molecules, 298.15 K, from a machine-learned potential, ±0.5 kcal/mol)

## Cc1cc(N(C)C)oc1S

{"ion_formed": "Cc1cc([NH+](C)C)oc1S", "atom": "N", "proton_affinity_kcal_per_mol": 216.6}
{"ion_formed": "Cc1cc(N(C)C)oc1[SH2+]", "atom": "S", "proton_affinity_kcal_per_mol": 196.7}

## C=COC(C=CP(C)C)SC

{"ion_formed": "C=COC(C=C[PH+](C)C)SC", "atom": "P", "proton_affinity_kcal_per_mol": 232.0}
{"ion_formed": "C=COC(C=CP(C)C)[SH+]C", "atom": "S", "proton_affinity_kcal_per_mol": 204.5}

## CN(Cc1ccc(Cl)cc1)[N+](=O)[O-]

{"ion_formed": "C[NH+](Cc1ccc(Cl)cc1)[N+](=O)[O-]", "atom": "N", "proton_affinity_kcal_per_mol": 198.1}

## C=CC1CC1CC(C)=O

{"ion_formed": "C=CC1CC1CC(C)=[OH+]", "atom": "O", "proton_affinity_kcal_per_mol": 205.4}

## N#CC=N

{"ion_formed": "N#CC=[NH2+]", "atom": "N", "proton_affinity_kcal_per_mol": 190.3}
{"ion_formed": "N=CC#[NH+]", "atom": "N", "proton_affinity_kcal_per_mol": 178.1}

## CC(=O)Nc1cccc2ccc(F)cc12

{"ion_formed": "CC(=[OH+])Nc1cccc2ccc(F)cc12", "atom": "O", "proton_affinity_kcal_per_mol": 216.1}